## Bond strengths, computed (isolated molecules, 298.15 K, ±0.5 kcal/mol)

### O=C(O)C1CCN(c2ccccc2)C1

bond: radicals formed, bond dissociation enthalpy (kcal/mol)
C-O: O=[C]C1CCN(c2ccccc2)C1 + [OH], 109.1
C-C: O=[C]O + [CH]1CCN(c2ccccc2)C1, 90.0
C-N: O=C(O)C1CC[N]C1 + [c]1ccccc1, 95.1
O-H: [O]C(=O)C1CCN(c2ccccc2)C1 + [H], 105.8
C-H: O=C(O)[C]1CCN(c2ccccc2)C1 + [H], 89.7
C-H: O=C(O)C1[CH]CN(c2ccccc2)C1 + [H], 98.7
C-H: O=C(O)C1C[CH]N(c2ccccc2)C1 + [H], 89.3
C-H: O=C(O)C1CCN(c2[c]cccc2)C1 + [H], 112.4
C-H: O=C(O)C1CCN(c2c[c]ccc2)C1 + [H], 112.1
C-H: O=C(O)C1CCN(c2cc[c]cc2)C1 + [H], 113.8
C-H: O=C(O)C1[CH]N(c2ccccc2)CC1 + [H], 88.0

### O=C(O)N1CCC(Br)C1

C-O: O=[C]N1CCC(Br)C1 + [OH], 109.2
C-N: O=[C]O + BrC1CC[N]C1, 95.5
C-Br: O=C(O)N1C[CH]CC1 + [Br], 69.8
O-H: [O]C(=O)N1CCC(Br)C1 + [H], 109.4
C-H: O=C(O)N1[CH]CC(Br)C1 + [H], 93.5
C-H: O=C(O)N1C[CH]C(Br)C1 + [H], 96.4
C-H: O=C(O)N1CC[C](Br)C1 + [H], 98.2
C-H: O=C(O)N1[CH]C(Br)CC1 + [H], 87.6